Reaction energies, computed (isolated molecules, 298.15 K, from a machine-learned potential, ±3 kJ/mol)

reaction	type	heat of reaction (kJ/mol)	Gibbs energy of reaction (kJ/mol)
C=CC1CN(CO)CCO1 + chlorine (ClCl) → C=CC1OCCN(CO)C1Cl + hydrogen chloride (Cl)	chlorination of a saturated carbon	-137.6	-135.1
C=CC1CN(CO)CCO1 + bromine (BrBr) → OCN1CCOC(C(Br)CBr)C1	addition of bromine to the C=C bond	-118.7	-70.9
C=CC1CN(Cc2ccccc2)CCO1 + methane (C) → C=CC1CN(C)CCO1 + toluene (Cc1ccccc1)	exchange of groups with methane	18.3	5.4
C=CC1CN(Cc2ccccc2)CCO1 + hydrogen ([H][H]) → CCC1CN(Cc2ccccc2)CCO1	hydrogenation of the C=C bond	-132.0	-96.2
C=CC1CN(N(C)C)CCO1 + methane (C) → ethylene (C=C) + CC1CN(N(C)C)CCO1	exchange of groups with methane	14.8	11.0
C=CC1CN(N(C)C)CCO1 + chlorine (ClCl) → C=CC1CN(N(C)C)C(Cl)CO1 + hydrogen chloride (Cl)	chlorination of a saturated carbon	-141.6	-139.5
C=CC1CN(N)CCO1 + hydrogen bromide (Br) → NN1CCOC(CCBr)C1	addition of hydrogen bromide to the C=C bond	-68.7	-23.5
C=CC1CN(N)CCO1 + hydrogen chloride (Cl) → NN1CCOC(CCCl)C1	addition of hydrogen chloride to the C=C bond	-63.6	-18.8
C=CC1CN(O)CCO1 + hydrogen chloride (Cl) → ON1CCOC(CCCl)C1	addition of hydrogen chloride to the C=C bond	-70.4	-25.8
C=CC1CN(O)CCO1 + 1,3-butadiene (C=CC=C) → ON1CCOC(C2CC=CCC2)C1	Diels-Alder reaction with 1,3-butadiene	-163.1	-101.0
C=CC1CN(S)CCO1 + hydrogen chloride (Cl) → SN1CCOC(CCCl)C1	addition of hydrogen chloride to the C=C bond	-70.8	-24.9
C=CC1CN(S)CCO1 + hydrogen ([H][H]) → CCC1CN(S)CCO1	hydrogenation of the C=C bond	-133.7	-96.8
C=CC1CN(c2ccccc2)CCO1 + hydrogen chloride (Cl) → ClCCC1CN(c2ccccc2)CCO1	addition of hydrogen chloride to the C=C bond	-70.0	-24.3
C=CC1CN(c2ccccc2)CCO1 + hydrogen bromide (Br) → CC(Br)C1CN(c2ccccc2)CCO1	addition of hydrogen bromide to the C=C bond	-83.6	-37.6
C=CN1CCOC(Br)C1 + 1,3-butadiene (C=CC=C) → BrC1CN(C2CC=CCC2)CCO1	Diels-Alder reaction with 1,3-butadiene	-144.9	-82.8
C=CN1CCOC(Br)C1 + hydrogen chloride (Cl) → CC(Cl)N1CCOC(Br)C1	addition of hydrogen chloride to the C=C bond	-75.0	-30.3
C=CN1CCOC(C(C)=O)C1 + hydrogen bromide (Br) → CC(=O)C1CN(C(C)Br)CCO1	addition of hydrogen bromide to the C=C bond	-84.0	-38.9
C=CN1CCOC(C(C)=O)C1 + methane (C) → C=CN1CCOC(C)C1 + acetaldehyde (CC=O)	exchange of groups with methane	28.1	19.5
C=CN1CCOC(C(C)C)C1 + hydrogen ([H][H]) → CCN1CCOC(C(C)C)C1	hydrogenation of the C=C bond	-106.4	-70.8
C=CN1CCOC(C(C)C)C1 + 1,3-butadiene (C=CC=C) → CC(C)C1CN(C2CC=CCC2)CCO1	Diels-Alder reaction with 1,3-butadiene	-142.0	-79.8
C=CN1CCOC(C(F)(F)F)C1 + chlorine (ClCl) → C=CN1CCOC(C(F)(F)F)C1Cl + hydrogen chloride (Cl)	chlorination of a saturated carbon	-123.6	-120.5
C=CN1CCOC(C(F)(F)F)C1 + bromine (BrBr) → FC(F)(F)C1CN(C(Br)CBr)CCO1	addition of bromine to the C=C bond	-123.9	-75.5
C=CN1CCOC(C=O)C1 + hydroxylamine (NO) → C=CN1CCOC(C=NO)C1 + water (O)	oxime formation	-56.9	-48.7
C=CN1CCOC(C=O)C1 + methanol (CO) → C=CN1CCOC(C(O)OC)C1	addition of methanol to the carbonyl group	-57.6	-1.8